# Conformers of C[C@@H](CC(F)(F)F)[C@@H]1C[C@H](Br)CCCCN1 (calculated, gas phase, atoms numbered as in the SMILES, hydrogens last, machine-learned potential, ±0.4 kJ/mol)

| conformer | shape | energy above the lowest (kJ/mol) |
| --- | --- | --- |
| 1 | C1-C2-C3-C4 -68°; C2-C3-C4-F5 -170°; C1-C2-C8-C9 63° | 0.00 |
| 2 | C1-C2-C3-C4 -68°; C2-C3-C4-F5 -171°; C1-C2-C8-C9 -65° | 0.46 |
| 3 | C1-C2-C3-C4 -167°; C2-C3-C4-F5 170°; C1-C2-C8-C9 63° | 0.67 |
| 4 | C1-C2-C3-C4 69°; C2-C3-C4-F5 -57°; C1-C2-C8-C9 177° | 0.74 |
| 5 | C1-C2-C3-C4 -88°; C2-C3-C4-F5 178°; C1-C2-C8-C9 168° | 3.54 |